Relaxed molecules, calculated positions (Å). Atoms in no particular order

atom x y z
H1 1.611 1.650 -1.054
H2 0.686 -3.202 -0.387
H3 -1.693 3.354 1.070
H4 -0.397 3.894 -0.894
C5 -0.084 -0.806 0.249
H6 1.967 -1.006 -0.479
C7 -0.361 1.320 -0.215
C8 1.093 -0.406 -0.305
O9 -0.975 0.193 0.321
O10 -0.541 -1.961 0.728
H11 -0.083 -3.891 1.063
H12 1.295 -2.776 1.232
Si13 -1.303 2.906 -0.280
C14 0.899 0.981 -0.602
H15 -2.524 2.770 -1.096
C16 0.406 -3.017 0.650

Bonds of each atom but hydrogen, with their lengths:
C5: C8 1.361, O9 1.341, O10 1.331
C7: O9 1.391, Si13 1.846, C14 1.361
C8: C5 1.361, H6 1.074, C14 1.432
O9: C5 1.341, C7 1.391
O10: C5 1.331, C16 1.421
Si13: H3 1.475, H4 1.474, C7 1.846, H15 1.475
C14: H1 1.076, C7 1.361, C8 1.432
C16: H2 1.090, O10 1.421, H11 1.083, H12 1.090

Aromatic bonds: C5:C8, C5:O9, C7:O9, C7:C14, C8:C14

SMILES: COc1ccc([SiH3])o1

Atoms in the order of the SMILES: C16, O10, C5, C8, C14, C7, Si13, O9

atom x y z
C1 2.269 -1.860 1.749
C2 0.239 -2.667 0.468
H3 0.343 -4.575 -0.414
C4 0.144 2.701 -2.275
C5 -0.872 5.496 -0.049
H6 1.812 -4.081 0.584
C7 0.835 -3.831 0.199
C8 -1.150 -2.417 -0.057
H9 -1.894 3.249 0.949
H10 -0.320 -1.832 -2.299
C11 -0.231 0.276 -2.240
H12 0.294 0.258 -3.185
H13 0.881 -0.673 0.650
O14 -1.281 -1.108 -0.618
H15 2.291 -2.717 2.423
H16 -1.027 -0.884 2.184
H17 0.468 4.822 -2.257
H18 0.415 -0.418 3.076
C19 -0.725 4.178 -0.591
N20 -0.991 6.561 0.393
C21 -0.581 -0.926 -1.762
H22 -1.418 -3.168 -0.803
H23 -1.885 -2.446 0.744
H24 -0.155 -2.089 3.141
C25 -1.321 3.089 0.047
H26 2.926 -2.071 0.906
C27 0.010 3.979 -1.761
C28 0.850 -1.559 1.292
C29 -0.038 -1.219 2.492
H30 -1.651 0.979 0.024
H31 0.715 2.550 -3.181
C32 -0.441 1.592 -1.645
C33 -1.182 1.811 -0.473
H34 2.673 -1.004 2.286

Bonds of each atom but hydrogen, with their lengths:
C1: H15 1.091, H26 1.089, C28 1.521, H34 1.088
C2: C7 1.335, C8 1.506, C28 1.510
C4: C27 1.384, H31 1.082, C32 1.403
C5: C19 1.433, N20 1.159
C7: C2 1.335, H3 1.082, H6 1.079
C8: C2 1.506, O14 1.430, H22 1.092, H23 1.088
C11: H12 1.081, C21 1.340, C32 1.459
O14: C8 1.430, C21 1.353
C19: C5 1.433, C25 1.396, C27 1.396
N20: C5 1.159
C21: H10 1.085, C11 1.340, O14 1.353
C25: H9 1.081, C19 1.396, C33 1.387
C27: C4 1.384, H17 1.080, C19 1.396
C28: C1 1.521, C2 1.510, H13 1.095, C29 1.531
C29: H16 1.089, H18 1.090, H24 1.092, C28 1.531
C32: C4 1.403, C11 1.459, C33 1.404
C33: C25 1.387, H30 1.077, C32 1.404

Double bonds: C2=C7, C11=C21
Triple bond: C5#N20
Aromatic bonds: C4:C27, C4:C32, C19:C25, C19:C27, C25:C33, C32:C33

C21=C11 Z: O14 and C32 on the same side

SMILES: C=C(CO/C=C\c1ccc(C#N)cc1)C(C)C

Atoms in the order of the SMILES: C7, C2, C8, O14, C21, C11, C32, C4, C27, C19, C5, N20, C25, C33, C28, C29, C1